Geometry (calculated, isolated molecules, Å, at the energy minimum)

CS[N@]1C[C@@H]1c1ccc(N)cc1, C9H12N2S

Rotational constants (GHz): 1.583, 0.499, 0.467

24
C9H12N2S
C -2.6643 -1.3786 0.3149
S -1.5987 -2.0430 -0.9586
N -1.6949 -0.6972 -2.0385
C -0.5259 -0.6210 -2.9279
C -0.6635 0.3916 -1.8623
C 0.2074 0.4858 -0.6692
C -0.0543 1.4964 0.2583
C 0.6925 1.6302 1.4189
C 1.7368 0.7438 1.6889
N 2.5325 0.9054 2.8238
C 2.0130 -0.2634 0.7633
C 1.2595 -0.3881 -0.3952
H -2.1946 -0.5219 0.7945
H -2.8111 -2.1691 1.0485
H -3.6223 -1.0957 -0.1149
H -0.7520 -0.3629 -3.9525
H 0.2351 -1.3810 -2.8027
H -1.1006 1.3375 -2.1568
H -0.8625 2.1913 0.0669
H 0.4712 2.4269 2.1175
H 2.9888 0.0644 3.1342
H 2.0780 1.3795 3.5859
H 2.8278 -0.9507 0.9512
H 1.5022 -1.1802 -1.0881

NC(=O)c1cc(OCCl)ccc1N(/C=N/O)C(=O)n1nnc(Br)n1, C11H9BrClN7O4

Rotational constants (GHz): 0.178, 0.159, 0.103

33
C11H9BrClN7O4
N 0.8989 -1.3259 2.8043
C 0.0702 -1.5213 1.7407
O -0.8610 -2.3017 1.7661
C 0.4127 -0.7345 0.5081
C 1.7387 -0.4491 0.2032
C 2.0645 0.2415 -0.9591
O 3.4030 0.4591 -1.1445
C 3.7977 1.2571 -2.2049
Cl 3.7289 0.4015 -3.7775
C 1.0688 0.6572 -1.8358
C -0.2571 0.3911 -1.5191
C -0.5877 -0.2958 -0.3649
N -1.9738 -0.5274 -0.0787
C -2.6581 -1.5416 -0.7625
N -2.0801 -2.1375 -1.7244
O -2.9487 -3.0898 -2.2692
C -2.5987 -0.0117 1.0176
O -3.6563 -0.3296 1.4742
N -1.8314 1.0641 1.6351
N -1.5241 1.0477 2.9240
N -0.8446 2.1416 3.1479
C -0.7877 2.7830 1.9583
Br 0.0586 4.4070 1.7216
N -1.3920 2.1351 0.9789
H 1.4215 -0.4714 2.8719
H 0.5905 -1.7384 3.6682
H 2.5388 -0.7895 0.8449
H 4.8358 1.5107 -2.0364
H 3.1790 2.1460 -2.3018
H 1.3026 1.1631 -2.7590
H -1.0477 0.7227 -2.1759
H -3.6604 -1.7530 -0.4163
H -2.4008 -3.5103 -2.9348

NCC(=O)C(=O)c1ccccc1, C9H9NO2

Rotational constants (GHz): 2.339, 0.521, 0.444

21
C9H9NO2
N -1.9924 -0.3627 -3.6437
C -1.6024 -0.9625 -2.3892
C -1.1999 0.0136 -1.3014
O -1.1933 1.2135 -1.4570
C -0.8709 -0.6116 0.0597
O -1.5640 -1.5476 0.4111
C 0.2252 -0.0673 0.8968
C 0.3937 -0.6086 2.1752
C 1.4185 -0.1587 2.9913
C 2.2880 0.8300 2.5341
C 2.1292 1.3656 1.2618
C 1.0980 0.9229 0.4410
H -1.2654 0.2622 -3.9674
H -2.8071 0.2202 -3.5037
H -2.4066 -1.5832 -1.9943
H -0.7608 -1.6437 -2.5432
H -0.2887 -1.3784 2.5054
H 1.5435 -0.5747 3.9806
H 3.0867 1.1821 3.1715
H 2.8024 2.1335 0.9095
H 0.9663 1.3553 -0.5383

CCC(=O)N1CC[C@](F)([C@H](C)CN(C)C)[C@H]1C#N, C13H22FN3O

Rotational constants (GHz): 0.577, 0.293, 0.265

40
C13H22FN3O
C -4.3909 -2.0337 1.8733
C -3.6536 -1.3596 0.7301
C -2.3501 -0.7428 1.1926
O -1.8657 -0.9594 2.2898
N -1.7340 0.1033 0.3167
C -1.9929 0.2124 -1.1187
C -0.5976 0.4404 -1.6935
C 0.0596 1.2997 -0.6264
F -0.5805 2.5457 -0.6848
C 1.5605 1.5565 -0.7205
C 1.8720 2.5098 -1.8731
C 2.4015 0.2928 -0.9133
N 2.2559 -0.7348 0.1057
C 2.8939 -1.9627 -0.3381
C 2.8394 -0.3111 1.3707
C -0.4220 0.6308 0.6711
C -0.4438 1.5806 1.7879
N -0.3778 2.3425 2.6546
H -3.7781 -2.8136 2.3171
H -5.3197 -2.4745 1.5161
H -4.6232 -1.3165 2.6572
H -4.2669 -0.5852 0.2658
H -3.4279 -2.0844 -0.0567
H -2.4525 -0.6954 -1.4997
H -2.6471 1.0577 -1.3342
H -0.6055 0.9347 -2.6617
H -0.0674 -0.5089 -1.7689
H 1.8499 2.0506 0.2111
H 1.5867 2.0718 -2.8309
H 2.9416 2.7109 -1.9064
H 1.3480 3.4536 -1.7589
H 2.1408 -0.1531 -1.8761
H 3.4552 0.6095 -0.9947
H 2.4281 -2.3094 -1.2595
H 3.9705 -1.8280 -0.5233
H 2.7704 -2.7318 0.4220
H 2.7160 -1.1030 2.1069
H 2.3406 0.5780 1.7514
H 3.9123 -0.0885 1.2702
H 0.2541 -0.1848 0.9293

O=S(=O)(c1cccnc1)[C@H]1Cc2ocnc21, C10H8N2O3S

Rotational constants (GHz): 0.884, 0.389, 0.304

24
C10H8N2O3S
O 1.4630 2.1242 1.3639
S 0.6206 0.9863 1.1434
O 0.0186 0.2926 2.2434
C -0.6488 1.4369 0.0129
C -1.7816 0.6407 -0.1148
C -2.7338 1.0322 -1.0420
C -2.5080 2.1880 -1.7836
N -1.4243 2.9591 -1.6600
C -0.5072 2.5796 -0.7691
C 1.5634 -0.2023 0.2026
C 2.5542 -1.0249 1.1505
C 1.6964 -2.1974 0.7294
O 1.3204 -3.4999 0.7976
C 0.2075 -3.4898 -0.0207
N -0.1274 -2.3561 -0.5592
C 0.8711 -1.5269 -0.0560
H -1.9028 -0.2435 0.4938
H -3.6354 0.4574 -1.1911
H -3.2360 2.5147 -2.5144
H 0.3668 3.2071 -0.6575
H 2.0274 0.3222 -0.6305
H 3.5844 -1.0205 0.8056
H 2.4933 -0.7405 2.1982
H -0.2818 -4.4391 -0.1423